## Acidities, calculated (gas phase, 298.15 K, from a machine-learned potential, ±0.4 kcal/mol)

### CC(F)B(O)O

ion formed     atom  deprotonation enthalpy (kcal/mol)
CC(F)B([O-])O  O     356.1

### CC(F)C(N)=O

ion formed       atom  deprotonation enthalpy (kcal/mol)
CC(F)C([NH-])=O  N     358.8
C[C-](F)C(N)=O   C     377.2